Conformers (computed, isolated molecules, atoms numbered as in the SMILES, hydrogens last, from a machine-learned potential, ±0.1 kcal/mol)

CC#C[C@H](C#N)COC:

conformer: shape | ΔE (kcal/mol)
1: C3-C4-C7-O8 -173°; C4-C7-O8-C9 -174° | 0.00
2: C3-C4-C7-O8 -66°; C4-C7-O8-C9 175° | 0.55
3: C3-C4-C7-O8 -174°; C4-C7-O8-C9 -106° | 0.70
4: C3-C4-C7-O8 178°; C4-C7-O8-C9 73° | 1.07
5: C3-C4-C7-O8 62°; C4-C7-O8-C9 179° | 1.29

18
CC#C[C@H](C#N)COC conformer 1, 0.00 kcal/mol
C 3.602 1.378 -0.194
C 2.203 1.027 -0.408
C 1.045 0.754 -0.596
C -0.362 0.396 -0.791
C -1.226 1.582 -0.678
N -1.901 2.514 -0.573
C -0.797 -0.670 0.214
O -2.089 -1.077 -0.138
C -2.638 -1.963 0.813
H 4.045 0.746 0.573
H 4.173 1.255 -1.112
H 3.688 2.415 0.126
H -0.504 -0.017 -1.791
H -0.773 -0.253 1.227
H -0.090 -1.505 0.165
H -3.628 -2.236 0.462
H -2.721 -1.482 1.792
H -2.027 -2.864 0.911

18
CC#C[C@H](C#N)COC conformer 2, 0.55 kcal/mol
C 1.982 -2.569 1.277
C 0.887 -1.843 0.643
C -0.020 -1.246 0.121
C -1.109 -0.510 -0.524
C -1.464 -1.119 -1.815
N -1.747 -1.556 -2.847
C -0.759 0.963 -0.750
O -0.645 1.560 0.511
C -0.223 2.903 0.410
H 1.598 -3.390 1.878
H 2.555 -1.909 1.924
H 2.653 -2.980 0.525
H -1.996 -0.542 0.112
H 0.180 1.034 -1.310
H -1.553 1.437 -1.339
H -0.931 3.497 -0.176
H -0.171 3.300 1.419
H 0.763 2.968 -0.057

18
CC#C[C@H](C#N)COC conformer 3, 0.70 kcal/mol
C -0.545 3.441 -1.668
C -0.351 2.296 -0.785
C -0.181 1.361 -0.043
C -0.003 0.192 0.819
C 1.418 -0.024 1.131
N 2.531 -0.225 1.368
C -0.614 -1.064 0.170
O -0.576 -2.153 1.052
C 0.409 -3.123 0.730
H -0.463 4.371 -1.109
H -1.528 3.405 -2.132
H 0.206 3.447 -2.455
H -0.520 0.348 1.768
H -1.655 -0.835 -0.058
H -0.094 -1.280 -0.766
H 1.413 -2.698 0.742
H 0.340 -3.898 1.487
H 0.211 -3.561 -0.251

18
CC#C[C@H](C#N)COC conformer 4, 1.07 kcal/mol
C 2.228 -0.584 3.014
C 1.328 -0.173 1.941
C 0.582 0.185 1.066
C -0.331 0.560 -0.015
C -1.515 1.261 0.504
N -2.450 1.812 0.900
C -0.756 -0.698 -0.804
O -1.662 -0.424 -1.833
C -1.080 0.233 -2.939
H 3.045 0.127 3.122
H 2.652 -1.564 2.805
H 1.693 -0.636 3.959
H 0.181 1.249 -0.689
H 0.155 -1.168 -1.188
H -1.248 -1.386 -0.122
H -0.203 -0.313 -3.300
H -1.832 0.261 -3.720
H -0.789 1.259 -2.700

CC#C[C@H](C#N)C[S@](C)=O:

1: C3-C4-C7-S8 -169°; C4-C7-S8-C9 172° | 0.00
2: C3-C4-C7-S8 -89°; C4-C7-S8-C9 74° | 0.28
3: C3-C4-C7-S8 -172°; C4-C7-S8-C9 -96° | 1.53
4: C3-C4-C7-S8 -50°; C4-C7-S8-C9 -58° | 2.04
5: C3-C4-C7-S8 -61°; C4-C7-S8-C9 -165° | 2.35

19
CC#C[C@H](C#N)C[S@](C)=O conformer 1, 0.00 kcal/mol
C -0.136 -3.034 2.657
C -0.130 -2.201 1.460
C -0.130 -1.528 0.461
C -0.129 -0.686 -0.737
C 0.832 -1.192 -1.730
N 1.603 -1.558 -2.509
C 0.187 0.774 -0.381
S -0.140 1.820 -1.824
C 0.080 3.375 -0.955
O -1.590 1.664 -2.090
H -0.859 -3.841 2.556
H 0.846 -3.472 2.822
H -0.401 -2.446 3.533
H -1.121 -0.703 -1.198
H 1.224 0.892 -0.071
H -0.488 1.098 0.411
H 1.112 3.459 -0.620
H -0.615 3.414 -0.118
H -0.146 4.164 -1.667

19
CC#C[C@H](C#N)C[S@](C)=O conformer 2, 0.28 kcal/mol
C -0.142 2.886 -1.414
C 0.216 1.781 -0.532
C 0.507 0.869 0.200
C 0.883 -0.242 1.078
C 2.248 -0.047 1.586
N 3.329 0.072 1.978
C 0.789 -1.617 0.394
S -0.868 -2.350 0.567
C -1.769 -1.322 -0.595
O -1.331 -1.965 1.923
H -0.348 3.785 -0.836
H 0.669 3.102 -2.106
H -1.031 2.642 -1.993
H 0.210 -0.278 1.943
H 1.439 -2.323 0.908
H 1.065 -1.580 -0.658
H -1.337 -1.433 -1.588
H -1.738 -0.286 -0.268
H -2.791 -1.694 -0.587

19
CC#C[C@H](C#N)C[S@](C)=O conformer 3, 1.53 kcal/mol
C 1.749 -3.674 0.179
C 0.946 -2.491 -0.112
C 0.285 -1.517 -0.367
C -0.511 -0.318 -0.641
C 0.098 0.465 -1.728
N 0.563 1.116 -2.563
C -0.671 0.526 0.634
S -1.828 1.923 0.442
C -0.615 3.195 0.089
O -2.342 2.198 1.803
H 1.109 -4.521 0.418
H 2.408 -3.491 1.024
H 2.359 -3.936 -0.683
H -1.504 -0.615 -0.985
H -1.147 -0.084 1.399
H 0.290 0.877 1.005
H -1.169 4.121 -0.045
H 0.046 3.275 0.950
H -0.067 2.948 -0.818

19
CC#C[C@H](C#N)C[S@](C)=O conformer 4, 2.04 kcal/mol
C -0.994 1.662 -2.839
C -0.767 1.285 -1.449
C -0.575 0.974 -0.301
C -0.300 0.562 1.078
C -0.399 1.705 2.001
N -0.455 2.586 2.747
C 1.085 -0.084 1.229
S 1.449 -1.393 0.023
C 0.053 -2.454 0.420
O 2.653 -2.064 0.560
H -2.036 1.514 -3.112
H -0.744 2.710 -2.993
H -0.374 1.060 -3.500
H -1.062 -0.154 1.394
H 1.207 -0.537 2.213
H 1.869 0.657 1.081
H -0.873 -2.001 0.071
H 0.229 -3.383 -0.116
H 0.035 -2.643 1.493

CC#CC[C@H](C#N)C(F)(F)F:

1: C3-C4-C5-C6 -63°; C4-C5-C8-F9 -180° | 0.00
2: C3-C4-C5-C6 -165°; C4-C5-C8-F9 178° | 1.19
3: C3-C4-C5-C6 58°; C4-C5-C8-F9 -170° | 1.28

17
CC#CC[C@H](C#N)C(F)(F)F conformer 1, 0.00 kcal/mol
C 0.508 -2.017 2.897
C -0.023 -1.296 1.745
C -0.470 -0.694 0.802
C -0.953 0.060 -0.350
C 0.221 0.645 -1.156
C 0.988 1.604 -0.359
N 1.580 2.359 0.284
C -0.269 1.308 -2.436
F 0.741 1.814 -3.138
F -1.131 2.292 -2.185
F -0.890 0.410 -3.205
H 1.425 -1.549 3.248
H 0.727 -3.051 2.638
H -0.211 -2.014 3.713
H -1.602 0.873 -0.027
H -1.532 -0.585 -1.010
H 0.890 -0.160 -1.461

17
CC#CC[C@H](C#N)C(F)(F)F conformer 2, 1.19 kcal/mol
C -0.698 -3.137 -1.245
C -0.352 -2.004 -0.393
C -0.081 -1.063 0.309
C 0.270 0.075 1.153
C 0.726 1.307 0.345
C 1.397 2.262 1.232
N 1.931 2.979 1.963
C -0.424 2.012 -0.364
F 0.013 3.094 -1.009
F -1.362 2.402 0.500
F -0.998 1.212 -1.257
H -1.404 -3.793 -0.740
H 0.187 -3.716 -1.496
H -1.156 -2.791 -2.170
H 1.090 -0.202 1.815
H -0.567 0.360 1.789
H 1.430 1.003 -0.430

17
CC#CC[C@H](C#N)C(F)(F)F conformer 3, 1.28 kcal/mol
C -1.660 2.618 -0.933
C -1.101 1.272 -0.893
C -0.634 0.162 -0.853
C -0.072 -1.182 -0.772
C 0.625 -1.489 0.566
C -0.282 -1.316 1.702
N -1.016 -1.196 2.586
C 1.896 -0.677 0.786
F 2.561 -1.137 1.848
F 2.700 -0.794 -0.275
F 1.661 0.614 0.982
H -1.676 2.998 -1.952
H -2.678 2.622 -0.548
H -1.063 3.295 -0.325
H -0.864 -1.919 -0.901
H 0.652 -1.341 -1.571
H 0.950 -2.530 0.553